# Calculated bond strengths of CC(C)(C)CC(=O)C=CC1CO1 (isolated molecules, 298.15 K, from a machine-learned potential, ±0.5 kcal/mol)

bond	radicals formed	bond dissociation enthalpy (kcal/mol)
C-C	[CH3] + C[C](C)CC(=O)C=CC1CO1	86.1
C-C	C[C](C)C + [CH2]C(=O)C=CC1CO1	80.0
C-C	[CH2]C(C)(C)C + O=[C]C=CC1CO1	84.0
C-C	CC(C)(C)C[C]=O + [CH]=CC1CO1	95.9
C-C	[CH]=CC(=O)CC(C)(C)C + [CH]1CO1	107.6
C-H	[CH2]C(C)(C)CC(=O)C=CC1CO1 + [H]	102.3
C-H	CC(C)(C)[CH]C(=O)C=CC1CO1 + [H]	91.6
C-H	CC(C)(C)CC(=O)[C]=CC1CO1 + [H]	110.1
C-H	CC(C)(C)CC(=O)C=[C]C1CO1 + [H]	108.9
C-H	CC(C)(C)CC(=O)C=C[C]1CO1 + [H]	87.9
C-H	CC(C)(C)CC(=O)C=CC1[CH]O1 + [H]	104.3